## Bond strengths (computed, gas phase, 298.15 K, some bonds left out, ±2 kJ/mol)

### FC1CCN(F)CC1

bond: radicals formed | bond dissociation enthalpy (kJ/mol)
F-N: FC1CC[N]CC1 + fluorine atom, [F] | 301.4
C-H: F[C]1CCN(F)CC1 + hydrogen atom, [H] | 415.4
C-H: FC1[CH]CN(F)CC1 + hydrogen atom, [H] | 425.5
C-F: fluorine atom, [F] + FN1CC[CH]CC1 | 481.5

### CSc1cccc(S(C)(=O)=O)c1C1CC1

C-S: methyl radical, [CH3] + CS(=O)(=O)c1cccc([S])c1C1CC1 | 292.1
C-S: CSc1cccc([S](=O)=O)c1C1CC1 + methyl radical, [CH3] | 294.4
C-S: CSc1ccc[c]c1C1CC1 + C[S](=O)=O | 326.1
C-S: C[S] + CS(=O)(=O)c1ccc[c]c1C1CC1 | 343.6
C-H: CSc1cccc(S(C)(=O)=O)c1[C]1CC1 + hydrogen atom, [H] | 392.2
C-H: [CH2]Sc1cccc(S(C)(=O)=O)c1C1CC1 + hydrogen atom, [H] | 401.0
C-H: [CH2]S(=O)(=O)c1cccc(SC)c1C1CC1 + hydrogen atom, [H] | 434.3
C-H: CSc1cccc(S(C)(=O)=O)c1C1[CH]C1 + hydrogen atom, [H] | 451.6
C-C: CSc1[c]c(S(C)(=O)=O)ccc1 + [CH]1CC1 | 455.2
C-H: CSc1[c]ccc(S(C)(=O)=O)c1C1CC1 + hydrogen atom, [H] | 466.1
C-H: CSc1c[c]cc(S(C)(=O)=O)c1C1CC1 + hydrogen atom, [H] | 472.9
C-H: CSc1cc[c]c(S(C)(=O)=O)c1C1CC1 + hydrogen atom, [H] | 477.5

### NC(=O)c1ccc(C(F)(F)F)s1

C-N: amino radical, [NH2] + O=[C]c1ccc(C(F)(F)F)s1 | 410.0
C-C: N[C]=O + FC(F)(F)c1cc[c]s1 | 439.7
N-H: [NH]C(=O)c1ccc(C(F)(F)F)s1 + hydrogen atom, [H] | 464.6
C-C: NC(=O)c1cc[c]s1 + F[C](F)F | 470.0
C-H: NC(=O)c1[c]cc(C(F)(F)F)s1 + hydrogen atom, [H] | 481.7
C-F: NC(=O)c1ccc([C](F)F)s1 + fluorine atom, [F] | 483.4
C-H: NC(=O)c1c[c]c(C(F)(F)F)s1 + hydrogen atom, [H] | 489.5

### O=Cc1nonc1O

C-H: O=[C]c1nonc1O + hydrogen atom, [H] | 398.1
O-H: [O]c1nonc1C=O + hydrogen atom, [H] | 412.9
C-C: formyl radical, [CH]=O + Oc1[c]non1 | 436.9
C-O: O=Cc1[c]non1 + hydroxyl radical, [OH] | 505.7